Geometry of Cc1nc2ccc(CN)cc2n1C, C10H13N3, calculated (gas phase, Å, at the energy minimum)

26
Cc1nc2ccc(CN)cc2n1C C10H13N3
H 3.612 -2.887 -0.549
C -2.154 -0.931 0.935
H -3.631 1.359 -0.373
C 3.462 -1.837 -0.779
H -0.544 1.765 -0.387
C 0.266 -0.238 -0.119
N 1.567 -0.208 -0.571
C 0.058 -1.555 0.316
C 2.070 -1.476 -0.401
H 4.191 -1.248 -0.222
C -3.068 1.384 0.563
H -3.337 3.405 0.707
H -3.756 1.066 1.354
C -1.177 -1.912 0.854
H -2.131 2.842 1.640
H 1.796 1.197 -2.109
N 1.206 -2.308 0.127
N -2.570 2.748 0.733
C -1.938 0.385 0.487
H 3.641 -1.680 -1.842
H 3.281 0.731 -1.264
H 2.116 1.799 -0.474
C 2.224 0.944 -1.139
H -1.356 -2.918 1.205
C -0.710 0.751 -0.050
H -3.119 -1.180 1.359

Rotational constants (GHz): 1.711, 0.521, 0.406